Computed geometry and vibrations (gas phase, Å, at the energy minimum):

**C=C[C@@H]1C[C@H](C(=O)OC)CO1, C8H12O3**

23
C8H12O3
C -1.9002 0.2639 1.3619
C -0.6915 0.7394 1.6499
C 0.5471 -0.1021 1.7761
C 1.5706 0.2068 0.6793
C 1.1588 -0.7752 -0.4169
C 0.0208 -0.2944 -1.2965
O -0.8666 -0.9916 -1.7159
O 0.1491 1.0031 -1.6109
C -0.9012 1.5117 -2.4397
C 0.7593 -1.9919 0.4047
O 0.2520 -1.4885 1.6416
H -2.7522 0.9233 1.2821
H -2.0545 -0.7940 1.2069
H -0.5453 1.8026 1.8105
H 0.9792 0.0536 2.7675
H 2.5727 -0.0446 1.0250
H 1.5548 1.2441 0.3594
H 1.9885 -1.0004 -1.0882
H -0.6794 2.5634 -2.5789
H -1.8601 1.3809 -1.9448
H -0.9172 0.9910 -3.3935
H -0.0145 -2.5799 -0.0824
H 1.6296 -2.6211 0.6029

Frequencies (harmonic, cm-1): 32, 51, 78, 120, 159, 178, 208, 273, 300, 348, 374, 459, 560, 581, 609, 673, 771, 815, 854, 865, 908, 953, 966, 971, 1011, 1016, 1041, 1058, 1083, 1104, 1156, 1185, 1206, 1220, 1226, 1248, 1258, 1308, 1316, 1332, 1375, 1386, 1401, 1443, 1477, 1495, 1496, 1507, 1528, 1693, 1792, 3036, 3039, 3064, 3070, 3082, 3124, 3143, 3147, 3149, 3160, 3178, 3251
Zero-point energy: 121.4 kcal/mol
Entropy at 298.15 K (vibrations below 60 cm^-1 counted as 60): 434.3 J/(mol K)
Rotational constants (GHz): 1.644, 0.976, 0.847

**C=C(C)C/N=C(\CC(=C)C)OC, C10H17NO**

29
C10H17NO
C -0.0350 -0.3155 2.8743
C 0.0424 -1.3241 2.0061
C 0.7514 -2.6075 2.3213
C -0.5656 -1.2758 0.6279
N -1.3577 -0.0921 0.3629
C -0.7751 0.9093 -0.1514
C 0.6673 1.0565 -0.5438
C 0.9916 0.5560 -1.9306
C 0.0952 -0.0273 -2.7266
C 2.4170 0.7646 -2.3457
O -1.4629 2.0359 -0.4309
C -2.8586 1.9869 -0.1456
H -0.5641 0.5944 2.6329
H 0.4218 -0.3933 3.8512
H 1.1931 -2.5809 3.3147
H 1.5434 -2.8027 1.5956
H 0.0606 -3.4510 2.2725
H -1.2227 -2.1424 0.5216
H 0.2358 -1.4177 -0.1081
H 0.9284 2.1142 -0.4811
H 1.2939 0.5347 0.1835
H 0.3753 -0.3683 -3.7135
H -0.9306 -0.1762 -2.4179
H 3.0978 0.2654 -1.6536
H 2.5970 0.3791 -3.3465
H 2.6705 1.8260 -2.3317
H -3.2482 2.9552 -0.4406
H -3.3351 1.1890 -0.7109
H -3.0269 1.8074 0.9139

Frequencies (harmonic, cm-1): 39, 48, 54, 69, 87, 126, 174, 190, 194, 225, 239, 300, 332, 350, 388, 413, 423, 457, 471, 535, 638, 697, 709, 723, 852, 857, 872, 916, 918, 944, 974, 987, 1006, 1020, 1031, 1055, 1083, 1089, 1128, 1185, 1214, 1229, 1253, 1268, 1277, 1336, 1381, 1392, 1413, 1415, 1443, 1453, 1472, 1483, 1489, 1489, 1489, 1498, 1502, 1508, 1515, 1706, 1710, 1730, 2990, 3028, 3028, 3043, 3046, 3055, 3086, 3086, 3088, 3129, 3130, 3132, 3145, 3151, 3167, 3234, 3242
Zero-point energy: 159.0 kcal/mol
Entropy at 298.15 K (vibrations below 60 cm^-1 counted as 60): 499.7 J/(mol K)
Rotational constants (GHz): 1.001, 0.679, 0.479

**Oc1cc(C2CC2)on1, C6H7NO2**

16
C6H7NO2
O -2.5742 1.1381 2.2455
C -1.7854 1.0448 1.1650
C -0.6029 0.2682 1.0882
C -0.1720 0.4987 -0.1783
C 0.9561 0.0035 -0.9694
C 1.0118 -1.4682 -1.3162
C 1.9691 -0.8944 -0.3193
O -1.0119 1.3387 -0.8103
N -2.0493 1.6909 0.0624
H -3.2940 1.7395 2.0281
H -0.1596 -0.3363 1.8561
H 1.3052 0.6936 -1.7227
H 1.3839 -1.7299 -2.2941
H 0.2063 -2.0814 -0.9435
H 2.9990 -0.7681 -0.6125
H 1.8179 -1.1376 0.7210

Frequencies (harmonic, cm-1): 13, 122, 170, 288, 372, 411, 437, 462, 595, 671, 715, 735, 778, 797, 835, 905, 930, 965, 998, 1042, 1059, 1084, 1087, 1129, 1174, 1206, 1219, 1232, 1278, 1422, 1475, 1515, 1552, 1569, 1668, 3154, 3158, 3195, 3242, 3256, 3291, 3806
Zero-point energy: 78.6 kcal/mol
Entropy at 298.15 K (vibrations below 60 cm^-1 counted as 60): 364.9 J/(mol K)
Rotational constants (GHz): 4.655, 1.009, 0.886

**OCCC[P@@](CBr)[C@H]1CCOC1, C8H16BrO2P**

28
C8H16BrO2P
O -1.2357 2.7114 2.6440
C -1.3068 1.4280 3.2497
C -1.5207 0.4066 2.1536
C -0.3692 0.3773 1.1545
P -0.5266 -0.9856 -0.0676
C -2.0324 -0.4847 -0.9903
Br -2.1101 1.3556 -1.6580
C 0.7799 -0.5040 -1.2620
C 2.1960 -0.8363 -0.7842
C 2.9418 -0.8741 -2.1073
O 2.0413 -1.4738 -3.0313
C 0.7007 -1.2822 -2.5785
H -1.1151 3.3668 3.3321
H -2.1347 1.3836 3.9623
H -0.3793 1.2052 3.7875
H -1.6473 -0.5753 2.6161
H -2.4526 0.6502 1.6387
H -0.2936 1.3367 0.6408
H 0.5736 0.2067 1.6822
H -2.9093 -0.6018 -0.3600
H -2.1472 -1.1191 -1.8653
H 0.7074 0.5670 -1.4661
H 2.2203 -1.8192 -0.3096
H 2.5967 -0.0982 -0.0917
H 3.1975 0.1393 -2.4332
H 3.8478 -1.4760 -2.0847
H 0.1325 -0.7370 -3.3333
H 0.2454 -2.2674 -2.4383

Frequencies (harmonic, cm-1): 30, 34, 37, 54, 71, 78, 136, 159, 172, 202, 234, 250, 269, 303, 333, 372, 485, 514, 583, 662, 706, 720, 768, 780, 818, 890, 906, 913, 929, 965, 975, 980, 1032, 1074, 1092, 1104, 1109, 1123, 1132, 1164, 1190, 1198, 1224, 1231, 1255, 1268, 1281, 1292, 1308, 1339, 1344, 1372, 1390, 1402, 1437, 1455, 1465, 1484, 1493, 1527, 1528, 1536, 3000, 3008, 3012, 3026, 3033, 3044, 3047, 3051, 3074, 3079, 3091, 3098, 3105, 3117, 3158, 3859
Zero-point energy: 148.6 kcal/mol
Entropy at 298.15 K (vibrations below 60 cm^-1 counted as 60): 524.2 J/(mol K)
Rotational constants (GHz): 0.679, 0.374, 0.279

**NS(=O)(=O)c1ccc(NCBr)c(/C=N\O)c1, C8H10BrN3O3S**

26
C8H10BrN3O3S
N -2.4120 -2.7104 1.9149
S -1.6259 -1.4967 2.6986
O -2.5952 -0.5335 3.1137
O -0.7387 -2.1295 3.6207
C -0.6549 -0.7471 1.4441
C 0.5469 -1.3277 1.0522
C 1.3100 -0.7244 0.0701
C 0.8935 0.4691 -0.5379
N 1.6991 1.1239 -1.4576
C 2.9429 0.6263 -1.8515
Br 2.8668 -0.9892 -3.0517
C -0.3305 1.0469 -0.1433
C -0.8515 2.3385 -0.6320
N -1.0111 2.7854 -1.8197
O -0.5873 1.8671 -2.7964
C -1.0783 0.4359 0.8631
H -2.2486 -3.5959 2.3711
H -3.3923 -2.5043 1.7925
H 0.8841 -2.2410 1.5209
H 2.2299 -1.1945 -0.2410
H 1.1821 1.6158 -2.1735
H 3.5430 0.2964 -1.0130
H 3.4721 1.3525 -2.4528
H -1.2240 3.0283 0.1160
H -0.8246 2.3129 -3.6134
H -1.9954 0.8953 1.2061

Frequencies (harmonic, cm-1): 12, 37, 49, 63, 94, 129, 135, 160, 184, 211, 249, 285, 289, 317, 386, 391, 427, 442, 468, 477, 502, 511, 545, 555, 589, 615, 627, 654, 683, 741, 749, 821, 838, 878, 902, 911, 935, 956, 958, 978, 1092, 1121, 1148, 1180, 1192, 1211, 1245, 1255, 1302, 1329, 1348, 1352, 1366, 1411, 1440, 1505, 1521, 1572, 1590, 1634, 1649, 1696, 3132, 3170, 3197, 3205, 3211, 3222, 3531, 3540, 3656, 3833
Zero-point energy: 119.5 kcal/mol
Entropy at 298.15 K (vibrations below 60 cm^-1 counted as 60): 540.9 J/(mol K)
Rotational constants (GHz): 0.576, 0.184, 0.150

**NC(=O)CN(C=O)CCCl, C5H9ClN2O2**

19
C5H9ClN2O2
N 0.2208 -1.3900 2.0106
C -0.7877 -1.0778 1.1712
O -1.8854 -0.6867 1.5295
C -0.4467 -1.2544 -0.3080
N 0.4169 -0.1977 -0.8103
C 1.7515 -0.2995 -0.6166
O 2.2912 -1.2275 -0.0359
C -0.1746 1.0088 -1.3445
C -0.8307 1.8852 -0.2922
Cl 0.3816 2.4570 0.8829
H 0.1038 -1.1717 2.9835
H 1.1422 -1.5550 1.6329
H 0.0638 -2.2036 -0.4623
H -1.3795 -1.2377 -0.8653
H 2.3155 0.5358 -1.0486
H 0.6067 1.5710 -1.8543
H -0.9317 0.7350 -2.0828
H -1.2687 2.7632 -0.7583
H -1.5888 1.3456 0.2688

Frequencies (harmonic, cm-1): 44, 54, 77, 132, 179, 232, 254, 275, 368, 410, 444, 476, 496, 553, 639, 659, 701, 738, 878, 898, 943, 974, 1000, 1026, 1062, 1144, 1188, 1208, 1262, 1326, 1346, 1352, 1402, 1412, 1425, 1465, 1481, 1489, 1497, 1634, 1726, 1764, 3030, 3042, 3077, 3091, 3108, 3146, 3159, 3528, 3696
Zero-point energy: 95.1 kcal/mol
Entropy at 298.15 K (vibrations below 60 cm^-1 counted as 60): 426.0 J/(mol K)
Rotational constants (GHz): 1.293, 0.984, 0.796